# Effects of one substituent, computed (isolated molecules, 298.15 K, machine-learned potential, ±0.6 kcal/mol)

## Bond dissociation enthalpy

substituent: molecule | product | bond dissociation enthalpy (kcal/mol)
phenyl: COC(=O)c1cnc(-c2ccccc2)cn1 | COC(=O)c1cnc(-c2ccccc2)[c]n1 + [H] | 105.4
amino: COC(=O)c1cnc(N)cn1 | COC(=O)c1cnc(N)[c]n1 + [H] | 105.5
vinyl: C=Cc1cnc(C(=O)OC)cn1 | C=Cc1[c]nc(C(=O)OC)cn1 + [H] | 106.6
methylthio: COC(=O)c1cnc(SC)cn1 | COC(=O)c1cnc(SC)[c]n1 + [H] | 107.0
cyclopropyl: COC(=O)c1cnc(C2CC2)cn1 | COC(=O)c1cnc(C2CC2)[c]n1 + [H] | 107.0
ethyl: CCc1cnc(C(=O)OC)cn1 | CCc1[c]nc(C(=O)OC)cn1 + [H] | 107.1
benzyl: COC(=O)c1cnc(Cc2ccccc2)cn1 | COC(=O)c1cnc(Cc2ccccc2)[c]n1 + [H] | 107.1
acetoxy: COC(=O)c1cnc(OC(C)=O)cn1 | COC(=O)c1cnc(OC(C)=O)[c]n1 + [H] | 108.1
trifluoromethyl: COC(=O)c1cnc(C(F)(F)F)cn1 | COC(=O)c1cnc(C(F)(F)F)[c]n1 + [H] | 108.2
acetamido: COC(=O)c1cnc(NC(C)=O)cn1 | COC(=O)c1cnc(NC(C)=O)[c]n1 + [H] | 108.4
fluoro: COC(=O)c1cnc(F)cn1 | COC(=O)c1cnc(F)[c]n1 + [H] | 108.5
chloro: COC(=O)c1cnc(Cl)cn1 | COC(=O)c1cnc(Cl)[c]n1 + [H] | 108.8
bromo: COC(=O)c1cnc(Br)cn1 | COC(=O)c1cnc(Br)[c]n1 + [H] | 108.8
cyano: COC(=O)c1cnc(C#N)cn1 | COC(=O)c1cnc(C#N)[c]n1 + [H] | 108.9
acetyl: COC(=O)c1cnc(C(C)=O)cn1 | COC(=O)c1cnc(C(C)=O)[c]n1 + [H] | 109.3
methoxycarbonyl: COC(=O)c1cnc(C(=O)OC)cn1 | COC(=O)c1[c]nc(C(=O)OC)cn1 + [H] | 109.3
formyl: COC(=O)c1cnc(C=O)cn1 | COC(=O)c1cnc(C=O)[c]n1 + [H] | 109.3
nitro: COC(=O)c1cnc([N+](=O)[O-])cn1 | COC(=O)c1cnc([N+](=O)[O-])[c]n1 + [H] | 109.7
methylsulfonyl: COC(=O)c1cnc(S(C)(=O)=O)cn1 | COC(=O)c1cnc(S(C)(=O)=O)[c]n1 + [H] | 110.1
carboxy: COC(=O)c1cnc(C(=O)O)cn1 | COC(=O)c1cnc(C(=O)O)[c]n1 + [H] | 110.2

tert-butyl: CC(C)(C)c1cccnc1P(C)(C)=O | CC(C)(C)c1cc[c]nc1P(C)(C)=O + [H] | 107.5
methylthio: CSc1cccnc1P(C)(C)=O | CSc1cc[c]nc1P(C)(C)=O + [H] | 107.7
H: 2-dimethylphosphorylpyridine (CP(C)(=O)c1ccccn1) | CP(C)(=O)c1ccc[c]n1 + [H] | 107.7
aminomethyl: CP(C)(=O)c1ncccc1CN | CP(C)(=O)c1n[c]ccc1CN + [H] | 107.7
ethynyl: C#Cc1cccnc1P(C)(C)=O | C#Cc1cc[c]nc1P(C)(C)=O + [H] | 107.9
acetyl: CC(=O)c1cccnc1P(C)(C)=O | CC(=O)c1cc[c]nc1P(C)(C)=O + [H] | 107.9
acetoxy: CC(=O)Oc1cccnc1P(C)(C)=O | CC(=O)Oc1cc[c]nc1P(C)(C)=O + [H] | 108.4
acetamido: CC(=O)Nc1cccnc1P(C)(C)=O | CC(=O)Nc1cc[c]nc1P(C)(C)=O + [H] | 108.6

## Imine formation with methylamine with CN

substituent: molecule | product | reaction enthalpy (kcal/mol)
H: CC(CF)CC=O | CN=CCC(C)CF + O | -4.8
trifluoromethyl: O=CCC(CF)CC(F)(F)F | CN=CCC(CF)CC(F)(F)F + O | -4.7
difluoromethyl: O=CCC(CF)CC(F)F | CN=CCC(CF)CC(F)F + O | -4.7
2-hydroxyethyl: O=CCC(CF)CCCO | CN=CCC(CF)CCCO + O | -4.5
chloromethyl: O=CCC(CF)CCCl | CN=CCC(CF)CCCl + O | -4.4
phenoxy: O=CCC(CF)COc1ccccc1 | CN=CCC(CF)COc1ccccc1 + O | -4.2